Computed proton affinities (isolated molecules, 298.15 K, ±0.5 kcal/mol)

C1COC2SC2C1

ion formed       atom  proton affinity (kcal/mol)
C1C[OH+]C2SC2C1  O     191.4

C1COC2SCCC2C1

ion formed         atom  proton affinity (kcal/mol)
C1COC2[SH+]CCC2C1  S     206.6
C1C[OH+]C2SCCC2C1  O     202.9

C1COCCCSC1

ion formed      atom  proton affinity (kcal/mol)
C1COCCC[SH+]C1  S     209.5
C1C[OH+]CCCSC1  O     196.1